Distorted molecules: computed positions (Å) and forces (kcal/mol/Å, ±0.2); atoms in the order of the SMILES, hydrogens last

**C=C(/C=C/N(C)C)[N+](=O)[O-]**

Energy above the relaxed shape: 5.1 kcal/mol

C1: at (-1.105, 2.602, 0.768); force (-8.8, -34.1, -12.1)
C2: at (-1.569, 1.336, 0.484); force (53.0, 31.2, -1.8)
C3: at (-0.787, 0.249, -0.142); force (-42.8, -6.9, -7.3)
C4: at (0.517, 0.080, 0.086); force (19.3, 20.3, 4.3)
N5: at (1.392, -0.752, -0.551); force (-31.9, -10.8, -21.1)
C6: at (0.760, -1.745, -1.444); force (42.0, -15.5, 18.2)
C7: at (2.519, -1.194, 0.212); force (5.6, -25.7, 10.2)
N8: at (-2.937, 1.022, 0.806); force (-33.6, -1.0, 4.1)
O9: at (-3.397, -0.036, 0.381); force (6.4, 2.6, 1.6)
O10: at (-3.604, 1.832, 1.449); force (8.9, -2.7, -2.3)
H11: at (-1.729, 3.326, 1.262); force (-2.2, -1.1, 1.9)
H12: at (-0.105, 2.904, 0.452); force (-9.2, -6.5, 2.2)
H13: at (-1.375, -0.448, -0.763); force (12.5, 11.6, 9.8)
H14: at (1.020, 0.757, 0.767); force (-1.7, 0.2, 5.2)
H15: at (0.173, -2.473, -0.870); force (-5.7, 6.0, -2.2)
H16: at (1.589, -2.333, -1.890); force (-12.7, 10.6, -0.2)
H17: at (0.180, -1.267, -2.212); force (-5.0, 4.2, -3.7)
H18: at (2.257, -2.025, 0.931); force (4.4, 17.3, -11.0)
H19: at (3.266, -1.601, -0.480); force (-0.1, 5.5, 6.0)
H20: at (2.924, -0.347, 0.771); force (1.4, -5.2, -2.1)

**CO/C=C/C=C\C=C\c1ccc(OC)cc1**

Energy above the relaxed shape: 20.0 kcal/mol

C1: at (0.836, 3.950, 3.855); force (10.0, -39.5, -23.3)
O2: at (2.173, 4.375, 3.512); force (-71.4, 42.2, 81.8)
C3: at (2.682, 3.803, 2.518); force (95.6, -29.3, -84.4)
C4: at (2.248, 2.809, 1.739); force (17.0, -16.1, -24.6)
C5: at (3.069, 2.215, 0.666); force (-14.7, 5.7, -1.0)
C6: at (2.680, 1.237, -0.206); force (23.2, 17.5, 9.3)
C7: at (1.444, 0.558, -0.228); force (-44.1, -22.9, -1.6)
C8: at (1.123, -0.423, -1.134); force (-15.5, 46.1, 63.7)
C9: at (-0.118, -1.137, -1.160); force (-29.9, -16.2, -8.5)
C10: at (-0.323, -2.078, -2.192); force (0.8, -10.2, 2.1)
C11: at (-1.459, -2.874, -2.332); force (-10.4, 42.4, 48.5)
C12: at (-2.515, -2.664, -1.405); force (12.8, -2.6, -5.6)
O13: at (-3.693, -3.330, -1.472); force (-2.1, 13.7, 27.7)
C14: at (-3.882, -4.266, -2.460); force (28.7, -34.3, -28.9)
C15: at (-2.386, -1.750, -0.345); force (86.8, 19.4, -48.2)
C16: at (-1.175, -0.957, -0.245); force (-38.8, -56.6, -31.4)
H17: at (0.530, 4.530, 4.678); force (-6.7, 16.1, 18.2)
H18: at (0.863, 2.855, 4.153); force (-0.9, 27.7, -8.7)
H19: at (0.143, 4.067, 2.987); force (13.7, 0.3, 14.3)
H20: at (3.711, 4.189, 2.300); force (-20.7, -6.0, 5.9)
H21: at (1.289, 2.407, 1.885); force (-25.0, -11.9, 3.9)
H22: at (4.054, 2.636, 0.494); force (0.0, 1.2, 4.9)
H23: at (3.393, 0.930, -0.965); force (1.0, 1.6, 1.8)
H24: at (0.661, 0.821, 0.511); force (15.3, -1.0, -9.2)
H25: at (1.849, -0.657, -1.812); force (38.4, -18.1, -43.4)
H26: at (0.469, -2.259, -2.902); force (4.9, 3.8, -1.5)
H27: at (-1.532, -3.565, -3.111); force (-2.6, -20.1, -22.3)
H28: at (-4.845, -4.714, -2.299); force (-10.1, 1.8, -2.2)
H29: at (-3.134, -5.130, -2.431); force (-14.9, 25.8, 2.6)
H30: at (-3.800, -3.798, -3.457); force (-5.4, -6.4, 5.4)
H31: at (-3.162, -1.568, 0.303); force (-38.7, 4.0, 31.8)
H32: at (-1.110, -0.294, 0.560); force (3.8, 21.8, 22.7)